**Computed conformers of CC(=O)C=C=CCc1ccc(N)cc1 (gas phase, atoms numbered as in the SMILES, hydrogens last, from a machine-learned potential, ±0.4 kJ/mol)**

| conformer | shape | energy above the lowest (kJ/mol) |
| --- | --- | --- |
| 1 | C1-C2-C4-C5 -4°; C5-C6-C7-C8 -5°; C6-C7-C8-C9 83°; C10-C11-N12-H24 157° | 0.00 |
| 2 | C1-C2-C4-C5 5°; C5-C6-C7-C8 -111°; C6-C7-C8-C9 -89°; C10-C11-N12-H24 -27° | 1.60 |
| 3 | C1-C2-C4-C5 1°; C5-C6-C7-C8 -116°; C6-C7-C8-C9 -90°; C10-C11-N12-H24 -27° | 1.64 |
| 4 | C1-C2-C4-C5 -2°; C5-C6-C7-C8 117°; C6-C7-C8-C9 -70°; C10-C11-N12-H24 -27° | 2.78 |
| 5 | C1-C2-C4-C5 1°; C5-C6-C7-C8 -117°; C6-C7-C8-C9 70°; C10-C11-N12-H24 -27° | 2.79 |